Computed enthalpies of homolysis (isolated molecules, 298.15 K, from a machine-learned potential, ±0.02 eV):

NC1CCCC1C1CC1

{"bond": "C-N", "radicals_formed": "[NH2] + [CH]1CCCC1C1CC1", "enthalpy_of_homolysis_ev": 3.657}
{"bond": "C-H", "radicals_formed": "N[C]1CCCC1C1CC1 + [H]", "enthalpy_of_homolysis_ev": 3.929}
{"bond": "C-H", "radicals_formed": "NC1CCC[C]1C1CC1 + [H]", "enthalpy_of_homolysis_ev": 4.062}
{"bond": "C-H", "radicals_formed": "NC1C[CH]CC1C1CC1 + [H]", "enthalpy_of_homolysis_ev": 4.177}
{"bond": "C-C", "radicals_formed": "NC1[CH]CCC1 + [CH]1CC1", "enthalpy_of_homolysis_ev": 4.185}
{"bond": "C-H", "radicals_formed": "NC1CC[CH]C1C1CC1 + [H]", "enthalpy_of_homolysis_ev": 4.192}
{"bond": "C-H", "radicals_formed": "NC1[CH]CCC1C1CC1 + [H]", "enthalpy_of_homolysis_ev": 4.251}
{"bond": "N-H", "radicals_formed": "[NH]C1CCCC1C1CC1 + [H]", "enthalpy_of_homolysis_ev": 4.342}
{"bond": "C-H", "radicals_formed": "NC1CCCC1[C]1CC1 + [H]", "enthalpy_of_homolysis_ev": 4.615}
{"bond": "C-H", "radicals_formed": "NC1CCCC1C1[CH]C1 + [H]", "enthalpy_of_homolysis_ev": 4.727}

NC1CCCC1C=O

{"bond": "C-C", "radicals_formed": "NC1[CH]CCC1 + [CH]=O", "enthalpy_of_homolysis_ev": 3.533}
{"bond": "C-N", "radicals_formed": "[NH2] + O=CC1[CH]CCC1", "enthalpy_of_homolysis_ev": 3.648}
{"bond": "C-H", "radicals_formed": "NC1CCC[C]1C=O + [H]", "enthalpy_of_homolysis_ev": 3.741}
{"bond": "C-H", "radicals_formed": "N[C]1CCCC1C=O + [H]", "enthalpy_of_homolysis_ev": 3.824}
{"bond": "C-H", "radicals_formed": "NC1CCCC1[C]=O + [H]", "enthalpy_of_homolysis_ev": 3.876}
{"bond": "C-H", "radicals_formed": "NC1C[CH]CC1C=O + [H]", "enthalpy_of_homolysis_ev": 4.185}
{"bond": "C-H", "radicals_formed": "NC1CC[CH]C1C=O + [H]", "enthalpy_of_homolysis_ev": 4.188}
{"bond": "C-H", "radicals_formed": "NC1[CH]CCC1C=O + [H]", "enthalpy_of_homolysis_ev": 4.266}
{"bond": "N-H", "radicals_formed": "[NH]C1CCCC1C=O + [H]", "enthalpy_of_homolysis_ev": 4.359}

NC1CCCC1Cc1ccccc1

{"bond": "C-C", "radicals_formed": "NC1[CH]CCC1 + [CH2]c1ccccc1", "enthalpy_of_homolysis_ev": 3.289}
{"bond": "C-N", "radicals_formed": "[NH2] + [CH]1CCCC1Cc1ccccc1", "enthalpy_of_homolysis_ev": 3.685}
{"bond": "C-H", "radicals_formed": "NC1CCCC1[CH]c1ccccc1 + [H]", "enthalpy_of_homolysis_ev": 3.806}
{"bond": "C-H", "radicals_formed": "N[C]1CCCC1Cc1ccccc1 + [H]", "enthalpy_of_homolysis_ev": 3.879}
{"bond": "C-H", "radicals_formed": "NC1CCC[C]1Cc1ccccc1 + [H]", "enthalpy_of_homolysis_ev": 4.123}
{"bond": "C-H", "radicals_formed": "NC1CC[CH]C1Cc1ccccc1 + [H]", "enthalpy_of_homolysis_ev": 4.192}
{"bond": "C-H", "radicals_formed": "NC1C[CH]CC1Cc1ccccc1 + [H]", "enthalpy_of_homolysis_ev": 4.199}
{"bond": "C-H", "radicals_formed": "NC1[CH]CCC1Cc1ccccc1 + [H]", "enthalpy_of_homolysis_ev": 4.218}
{"bond": "N-H", "radicals_formed": "[NH]C1CCCC1Cc1ccccc1 + [H]", "enthalpy_of_homolysis_ev": 4.320}
{"bond": "C-C", "radicals_formed": "[CH2]C1CCCC1N + [c]1ccccc1", "enthalpy_of_homolysis_ev": 4.473}
{"bond": "C-H", "radicals_formed": "NC1CCCC1Cc1[c]cccc1 + [H]", "enthalpy_of_homolysis_ev": 4.875}
{"bond": "C-H", "radicals_formed": "NC1CCCC1Cc1c[c]ccc1 + [H]", "enthalpy_of_homolysis_ev": 4.888}
{"bond": "C-H", "radicals_formed": "NC1CCCC1Cc1cc[c]cc1 + [H]", "enthalpy_of_homolysis_ev": 4.909}